A distorted molecule: calculated positions (Å) and forces (kJ/mol/Å, ±0.9); atoms in the order of the SMILES, hydrogens last

CC(=O)O[C@@H]1COC(=O)[C@@H]1O:

Energy above the relaxed shape: 419.8 kJ/mol

atom,x (Å),y (Å),z (Å),Fx (kJ/mol/Å),Fy (kJ/mol/Å),Fz (kJ/mol/Å)
C1,2.129,0.317,2.189,-336.1,-60.9,-182.3
C2,1.677,0.475,0.734,107.9,176.5,146.8
O3,2.286,1.231,-0.022,-174.1,-184.2,44.8
O4,0.518,-0.224,0.528,104.4,64.9,-225.4
C5,0.145,-0.042,-0.833,-512.4,227.4,-170.9
C6,-0.855,1.386,-1.013,415.1,-344.5,158.7
O7,-2.002,0.947,-0.479,-269.5,-145.9,86.1
C8,-2.134,-0.495,-0.535,-515.2,856.8,352.5
O9,-3.016,-0.971,0.027,-323.3,-240.2,218.9
C10,-1.180,-1.002,-1.211,1182.7,-327.6,-550.4
O11,-0.729,-2.230,-0.792,-501.5,-332.1,332.1
H12,2.888,0.991,2.278,252.3,79.0,74.1
H13,2.149,-0.733,2.305,130.9,-103.9,58.3
H14,1.320,0.587,2.855,-34.9,39.5,-1.3
H15,0.877,-0.040,-1.613,84.4,-44.3,24.4
H16,-0.875,1.576,-2.015,-25.0,65.2,-267.8
H17,-0.350,2.135,-0.472,3.7,110.8,76.9
H18,-1.322,-1.054,-2.330,1.4,74.5,93.9
H19,-1.692,-2.570,-0.127,409.0,89.1,-269.6